## Calculated conformers of Cc1ccc([C@H]([C@H]2C[C@H]2C)C(F)(F)F)c(C)c1 (isolated molecules, atoms numbered as in the SMILES, hydrogens last, ±0.1 kcal/mol)

conformer	shape	energy above the lowest (kcal/mol)
1	C4-C5-C6-C7 45°; C5-C6-C7-C8 72°; C5-C6-C11-F12 -55°	0.00
2	C4-C5-C6-C7 -137°; C5-C6-C7-C8 62°; C5-C6-C11-F12 -54°	2.21
3	C4-C5-C6-C7 -137°; C5-C6-C7-C8 60°; C5-C6-C11-F12 -173°	2.22
4	C4-C5-C6-C7 -138°; C5-C6-C7-C8 59°; C5-C6-C11-F12 -174°	2.24